**Calculated conformers (gas phase, atoms numbered as in the SMILES, hydrogens last, from a machine-learned potential, ±0.1 kcal/mol)**

CS(=O)(=O)[C@@H]1C[C@@H]2SCNC[C@H]2[C@@H]1/N=N/c1ccccc1:

{"conformer": "1", "shape": "C1-S2-C5-C6 65°; C12-C13-N14-N15 109°; N14-N15-C16-C17 -33°; C6 on C7 equatorial; C13 on C12 equatorial", "energy_above_the_lowest_kcal_per_mol": 0.00}
{"conformer": "2", "shape": "C1-S2-C5-C6 -173°; C12-C13-N14-N15 107°; N14-N15-C16-C17 12°; C6 on C7 equatorial; C13 on C12 equatorial", "energy_above_the_lowest_kcal_per_mol": 0.02}
{"conformer": "3", "shape": "C1-S2-C5-C6 -61°; C12-C13-N14-N15 116°; N14-N15-C16-C17 162°; C6 on C7 equatorial; C13 on C12 equatorial", "energy_above_the_lowest_kcal_per_mol": 0.82}
{"conformer": "4", "shape": "C1-S2-C5-C6 -52°; C12-C13-N14-N15 10°; N14-N15-C16-C17 -165°; C6 on C7 equatorial; C13 on C12 equatorial", "energy_above_the_lowest_kcal_per_mol": 2.60}

C=C[C@@H](O/C=C\N(C)C)c1ccc(C)cc1:

{"conformer": "1", "shape": "C1-C2-C3-O4 123°; C2-C3-O4-C5 -68°; C3-O4-C5-C6 -146°; C5-C6-N7-C8 24°; C2-C3-C10-C11 80°", "energy_above_the_lowest_kcal_per_mol": 0.00}
{"conformer": "2", "shape": "C1-C2-C3-O4 123°; C2-C3-O4-C5 -171°; C3-O4-C5-C6 153°; C5-C6-N7-C8 -24°; C2-C3-C10-C11 94°", "energy_above_the_lowest_kcal_per_mol": 0.07}
{"conformer": "3", "shape": "C1-C2-C3-O4 -5°; C2-C3-O4-C5 -81°; C3-O4-C5-C6 -157°; C5-C6-N7-C8 160°; C2-C3-C10-C11 -57°", "energy_above_the_lowest_kcal_per_mol": 0.44}
{"conformer": "4", "shape": "C1-C2-C3-O4 123°; C2-C3-O4-C5 -170°; C3-O4-C5-C6 62°; C5-C6-N7-C8 52°; C2-C3-C10-C11 99°", "energy_above_the_lowest_kcal_per_mol": 0.98}
{"conformer": "5", "shape": "C1-C2-C3-O4 -134°; C2-C3-O4-C5 -170°; C3-O4-C5-C6 61°; C5-C6-N7-C8 53°; C2-C3-C10-C11 107°", "energy_above_the_lowest_kcal_per_mol": 1.08}

C[Si](C)(C)[C@@H]1C=CCC[C@H]1CC(=O)O:

{"conformer": "1", "shape": "C1-Si2-C5-C6 -173°; C9-C10-C11-C12 -165°; C10-C11-C12-O13 6°; C11-C12-O14-H34 -179°", "energy_above_the_lowest_kcal_per_mol": 0.00}
{"conformer": "2", "shape": "C1-Si2-C5-C6 -175°; C9-C10-C11-C12 -53°; C10-C11-C12-O13 110°; C11-C12-O14-H34 178°", "energy_above_the_lowest_kcal_per_mol": 0.74}
{"conformer": "3", "shape": "C1-Si2-C5-C6 176°; C9-C10-C11-C12 -72°; C10-C11-C12-O13 -21°; C11-C12-O14-H34 177°", "energy_above_the_lowest_kcal_per_mol": 0.89}
{"conformer": "4", "shape": "C1-Si2-C5-C6 -62°; C9-C10-C11-C12 -66°; C10-C11-C12-O13 112°; C11-C12-O14-H34 179°", "energy_above_the_lowest_kcal_per_mol": 1.45}